# Conformers (computed, isolated molecules, atoms numbered as in the SMILES, hydrogens last, ±0.1 kcal/mol)

## C=C[C@@H](OC/C=C/CCl)c1ccco1

| conformer | shape | ΔE (kcal/mol) |
| --- | --- | --- |
| 1 | C1-C2-C3-O4 117°; C2-C3-O4-C5 -82°; C3-O4-C5-C6 -80°; O4-C5-C6-C7 -9°; C6-C7-C8-Cl9 -116° | 0.00 |
| 2 | C1-C2-C3-O4 120°; C2-C3-O4-C5 -69°; C3-O4-C5-C6 -65°; O4-C5-C6-C7 123°; C6-C7-C8-Cl9 117° | 0.09 |
| 3 | C1-C2-C3-O4 122°; C2-C3-O4-C5 -177°; C3-O4-C5-C6 176°; O4-C5-C6-C7 -1°; C6-C7-C8-Cl9 117° | 0.60 |
| 4 | C1-C2-C3-O4 0°; C2-C3-O4-C5 -171°; C3-O4-C5-C6 174°; O4-C5-C6-C7 126°; C6-C7-C8-Cl9 -116° | 0.79 |
| 5 | C1-C2-C3-O4 3°; C2-C3-O4-C5 -136°; C3-O4-C5-C6 -64°; O4-C5-C6-C7 127°; C6-C7-C8-Cl9 119° | 0.93 |

## C=C[C@@H](OC/C=C\CCl)c1ccco1

| conformer | shape | ΔE (kcal/mol) |
| --- | --- | --- |
| 1 | C1-C2-C3-O4 0°; C2-C3-O4-C5 -175°; C3-O4-C5-C6 -177°; O4-C5-C6-C7 71°; C6-C7-C8-Cl9 115° | 0.00 |
| 2 | C1-C2-C3-O4 -1°; C2-C3-O4-C5 -176°; C3-O4-C5-C6 -179°; O4-C5-C6-C7 65°; C6-C7-C8-Cl9 124° | 0.03 |
| 3 | C1-C2-C3-O4 120°; C2-C3-O4-C5 -178°; C3-O4-C5-C6 -179°; O4-C5-C6-C7 71°; C6-C7-C8-Cl9 120° | 0.17 |
| 4 | C1-C2-C3-O4 -137°; C2-C3-O4-C5 -170°; C3-O4-C5-C6 179°; O4-C5-C6-C7 125°; C6-C7-C8-Cl9 105° | 0.91 |

## NC[C@H]1CC[C@@H](C2CCC2)CC1

| conformer | shape | ΔE (kcal/mol) |
| --- | --- | --- |
| 1 | H13-N1-C2-C3 -176°; N1-C2-C3-C4 62°; C5-C6-C7-C8 -169°; C2 on C3 axial; C7 on C6 equatorial | 0.00 |
| 2 | H13-N1-C2-C3 64°; N1-C2-C3-C4 174°; C5-C6-C7-C8 -169°; C2 on C3 axial; C7 on C6 equatorial | 0.18 |
| 3 | H13-N1-C2-C3 -65°; N1-C2-C3-C4 175°; C5-C6-C7-C8 75°; C2 on C3 axial; C7 on C6 equatorial | 0.86 |
| 4 | H13-N1-C2-C3 -66°; N1-C2-C3-C4 175°; C5-C6-C7-C8 -51°; C2 on C3 axial; C7 on C6 equatorial | 0.88 |
| 5 | H13-N1-C2-C3 -59°; N1-C2-C3-C4 59°; C5-C6-C7-C8 -68° | 3.29 |